**Enthalpies of isomers of C16H29N3O3 (calculated, isolated molecules, 298.15 K, ±1.3 kJ/mol)**

isomer	ΔH relative to the lowest isomer listed (kJ/mol)
CC1(C)CCC[C@@](CCO)(/N=N/[C@@]2(C)OC[C@@H]2C(N)=O)CC1	0
CC1(C)CCC[C@@](CCO)(/N=N/[C@]2(C)OC[C@@H]2C(N)=O)CC1	15